Geometry and vibrations, calculated (isolated molecules, Å, at the energy minimum)

**C[S@](=O)/C=C/C=C/OC(F)(F)F, C6H7F3O2S**

19
C[S@](=O)/C=C/C=C/OC(F)(F)F
H 1.4042 4.0593 0.7200
H -0.3797 0.4391 -1.1734
F -2.4595 -3.7779 0.3235
H 1.0215 -0.9290 1.2805
S 1.0889 2.7703 -1.2674
F -1.0590 -5.0043 1.4076
O -0.5049 -2.9608 1.0071
H 1.9110 1.4264 0.6188
C -1.1664 -4.0342 0.5253
F -0.6649 -4.4492 -0.6369
C 0.3290 -0.8403 0.4538
H -0.3283 3.7077 0.3973
C 0.6248 3.9990 -0.0379
C 1.1484 1.3965 -0.1500
H 0.5371 4.9484 -0.5600
C -0.5101 -1.8428 0.1959
C 0.3267 0.3616 -0.3525
O -0.0874 2.5690 -2.1432
H -1.2316 -1.8387 -0.6085

Frequencies (harmonic, cm-1): 21, 44, 56, 73, 140, 161, 170, 217, 229, 289, 329, 344, 402, 422, 456, 485, 539, 626, 646, 692, 703, 765, 785, 849, 909, 936, 951, 974, 1005, 1117, 1139, 1177, 1205, 1216, 1257, 1303, 1320, 1330, 1332, 1365, 1454, 1472, 1647, 1718, 3044, 3151, 3154, 3161, 3175, 3189, 3212
Zero-point energy: 80.6 kcal/mol
Entropy at 298.15 K (vibrations below 60 cm^-1 counted as 60): 476.7 J/(mol K)
Rotational constants (GHz): 2.734, 0.219, 0.215

**C[S@](=O)/C=C\C=C/OC(F)(F)F, C6H7F3O2S**

19
C[S@](=O)/C=C\C=C/OC(F)(F)F
H 0.7250 -1.4609 0.0300
C -0.0485 -0.7545 0.3061
C 1.6145 1.0315 0.1999
H -3.1899 -0.2797 -1.3091
H -4.6701 -0.2807 -0.3041
C 3.7988 0.6296 -0.4530
C -1.2809 -1.2564 0.4808
S -2.7315 -0.3963 1.0207
C 0.3671 0.6289 0.4460
H -0.3513 1.3701 0.7562
C -3.6957 -0.7361 -0.4614
F 4.5835 -0.3593 -0.8288
O 2.5745 0.1206 -0.2158
H -1.4571 -2.3204 0.3720
H 1.9484 2.0522 0.3009
H -3.7998 -1.8112 -0.5932
F 4.3232 1.2055 0.6290
F 3.7817 1.5524 -1.4153
O -2.4919 1.0645 1.0391

Frequencies (harmonic, cm-1): 14, 36, 42, 81, 108, 149, 201, 218, 236, 289, 326, 386, 439, 444, 507, 548, 611, 626, 658, 684, 703, 737, 766, 791, 904, 952, 955, 976, 996, 1039, 1103, 1138, 1214, 1236, 1270, 1279, 1320, 1330, 1370, 1444, 1454, 1472, 1628, 1708, 3046, 3154, 3159, 3161, 3177, 3227, 3244
Zero-point energy: 80.9 kcal/mol
Entropy at 298.15 K (vibrations below 60 cm^-1 counted as 60): 473.2 J/(mol K)
Rotational constants (GHz): 2.515, 0.259, 0.252

**C[S@](=O)/C=C\C=C\OC(F)(F)F, C6H7F3O2S**

19
C[S@](=O)/C=C\C=C\OC(F)(F)F
H 1.8394 -0.0741 0.8268
H 0.5369 -4.3227 -0.2304
F -1.2034 4.7845 -0.8120
H 1.4745 -2.3825 1.1908
S -0.8711 -2.6604 0.7672
C -0.3452 -3.7707 -0.5490
H 1.2438 2.1629 0.2534
F 0.3068 4.4855 0.6953
H -1.1671 0.2394 0.0657
H -1.1718 -4.4541 -0.7259
H -0.1401 -3.1751 -1.4354
O -0.6875 2.7576 -0.2935
C -0.2088 4.0088 -0.4394
F 0.7557 4.0739 -1.3595
O -1.9389 -1.8085 0.1970
C 0.8343 -0.4474 0.6565
C 0.6520 -1.7621 0.8544
C -0.1457 0.5384 0.2451
C 0.2360 1.8064 0.0928

Frequencies (harmonic, cm-1): 17, 32, 65, 71, 142, 143, 185, 221, 254, 288, 328, 339, 404, 442, 471, 504, 607, 625, 663, 680, 693, 726, 734, 841, 906, 951, 956, 976, 1000, 1084, 1130, 1169, 1209, 1237, 1254, 1294, 1328, 1330, 1365, 1406, 1454, 1472, 1637, 1712, 3046, 3136, 3154, 3161, 3169, 3203, 3228
Zero-point energy: 80.7 kcal/mol
Entropy at 298.15 K (vibrations below 60 cm^-1 counted as 60): 474.2 J/(mol K)
Rotational constants (GHz): 2.391, 0.254, 0.246

**O=C(c1nc(/C=N/O)sc1Cl)[C@]12NCCC[C@H]1OCN2, C11H13ClN4O3S**

33
O=C(c1nc(/C=N/O)sc1Cl)[C@]12NCCC[C@H]1OCN2
C -0.6160 0.9590 0.8438
N -0.5031 0.9422 -1.5264
C 2.2084 -2.1736 -1.0462
C -1.1868 -3.8961 -0.5772
C 0.3574 1.1835 -0.3492
Cl 3.8459 -1.9403 -1.4274
C 1.5313 0.1838 -0.4014
N 0.0198 -1.8101 -0.4369
C 1.2668 -1.2645 -0.6223
O -2.3462 -5.7577 -0.6800
H -0.4870 1.8191 -2.0319
H -2.0589 -0.3199 -0.9174
C -0.3302 1.7513 2.0995
S 1.5234 -3.7381 -1.2251
H -2.1638 -6.6715 -0.9125
O -1.8720 1.3285 0.2950
H 1.6050 4.1624 0.6288
H 1.6541 2.5507 -1.0321
H -0.7426 3.7245 1.3365
C 1.2627 3.1536 0.8564
H 2.0971 2.6164 1.3251
H -2.1034 -3.4154 -0.2509
H -2.5949 1.2381 -1.6179
N 0.8527 2.5480 -0.4115
C -1.8502 0.7479 -0.9970
C 0.0810 3.1825 1.8016
C 0.0099 -3.0841 -0.7049
O 2.6758 0.5819 -0.3320
H 0.3506 3.6956 2.7247
H -1.2157 1.7019 2.7329
H 0.4802 1.2503 2.6366
N -1.1168 -5.1411 -0.8535
H -0.6346 -0.1089 1.0729

Frequencies (harmonic, cm-1): 17, 35, 58, 72, 97, 116, 127, 138, 146, 157, 198, 227, 244, 273, 304, 324, 348, 366, 392, 394, 413, 428, 439, 453, 474, 502, 567, 610, 636, 651, 701, 710, 735, 739, 765, 798, 807, 854, 865, 894, 944, 945, 968, 985, 1021, 1023, 1040, 1062, 1078, 1102, 1114, 1126, 1150, 1173, 1189, 1213, 1228, 1252, 1270, 1274, 1296, 1310, 1331, 1371, 1376, 1393, 1402, 1405, 1418, 1424, 1477, 1480, 1490, 1498, 1519, 1527, 1532, 1538, 1671, 1731, 2982, 3029, 3050, 3054, 3054, 3086, 3093, 3107, 3131, 3156, 3508, 3524, 3833
Zero-point energy: 157.3 kcal/mol
Entropy at 298.15 K (vibrations below 60 cm^-1 counted as 60): 575.8 J/(mol K)
Rotational constants (GHz): 0.420, 0.201, 0.149

**O=C(c1nc(/C=N/O)sc1Cl)[C@]12NCCC[C@@H]1OCN2, C11H13ClN4O3S**

33
O=C(c1nc(/C=N/O)sc1Cl)[C@]12NCCC[C@@H]1OCN2
H -3.1238 5.4134 -3.4063
H 2.4357 -1.2952 -0.1426
Cl -1.6147 1.2883 2.9175
C 0.3621 -1.5230 0.0313
H 1.1538 0.7617 1.6895
C -1.9388 2.1399 -1.0526
C -1.3648 0.4814 0.2808
H 1.7277 -0.8474 -2.6204
H -0.2113 -3.1692 1.0135
C -1.6954 1.4213 1.2219
N -1.5089 0.9098 -1.0122
H -2.0070 2.2900 -3.2300
C 1.5965 -0.6354 0.1191
H 2.8414 0.2820 1.6014
O -1.5668 -1.5203 1.4568
O 1.4028 0.2960 -0.9163
C 1.5314 -1.2383 2.4969
N -2.6218 4.0296 -2.2766
N 0.6573 -2.7774 0.6719
H 0.5462 -1.1053 2.9428
H 1.3401 -3.3894 2.5435
H 2.6008 -2.8132 1.4776
C 1.5826 -2.6154 1.8180
S -2.1840 2.8935 0.4848
C 1.8199 -0.0819 1.5048
C -2.1924 2.8273 -2.3057
H 0.5852 -2.4918 -1.6973
H 0.2523 0.1689 -2.5790
N 0.1581 -1.6162 -1.4231
O -2.8010 4.5224 -3.5613
C -0.9180 -0.8995 0.6413
H 2.2531 -1.2254 3.3132
C 0.9018 -0.4811 -2.0032

Frequencies (harmonic, cm-1): 24, 42, 51, 81, 98, 126, 134, 137, 161, 186, 194, 233, 236, 249, 278, 306, 347, 370, 380, 384, 409, 428, 433, 440, 485, 536, 562, 582, 610, 660, 685, 701, 723, 731, 774, 797, 824, 842, 867, 875, 946, 950, 976, 984, 1018, 1020, 1034, 1058, 1073, 1096, 1121, 1157, 1160, 1170, 1208, 1214, 1222, 1248, 1252, 1271, 1274, 1315, 1332, 1335, 1363, 1371, 1392, 1411, 1419, 1436, 1440, 1496, 1508, 1515, 1520, 1522, 1532, 1536, 1672, 1732, 2969, 3014, 3037, 3057, 3064, 3098, 3105, 3117, 3142, 3157, 3528, 3533, 3835
Zero-point energy: 157.2 kcal/mol
Entropy at 298.15 K (vibrations below 60 cm^-1 counted as 60): 572.9 J/(mol K)
Rotational constants (GHz): 0.499, 0.211, 0.170

**O=C(c1nc(/C=N\O)sc1Cl)[C@]12NCCC[C@H]1OCN2, C11H13ClN4O3S**

33
O=C(c1nc(/C=N\O)sc1Cl)[C@]12NCCC[C@H]1OCN2
N -1.2590 -0.5265 1.0553
O 1.7336 -1.7448 -1.5606
N 2.8554 -0.0138 -0.5123
C -3.6454 -0.4784 1.1330
C 1.4391 0.0670 -0.1463
H 1.6724 2.2989 -1.7619
C 0.7526 -0.7630 -1.2622
H -0.2718 -0.5342 -3.1231
H 3.3562 -0.3187 0.3151
O 2.1687 -1.0566 1.8505
H -0.4643 1.9748 -3.0112
H 0.3298 3.1334 -0.9633
H -0.1228 -1.2787 -0.8827
O -4.7377 -0.5593 3.0506
C 1.2316 -0.6025 1.2290
H -1.1767 1.2417 -1.5696
H 3.7597 -1.7574 -1.3151
N -4.8122 -0.4826 1.6604
H 1.5240 1.9158 0.6316
H 3.1547 -0.5897 -2.5135
C -0.2431 1.3964 -2.1141
C 2.9686 -1.0456 -1.5382
C -2.3461 -0.5394 1.7830
C -0.3888 -0.6709 3.1772
Cl 0.7044 -0.7360 4.4768
S -2.0719 -0.6278 3.4889
H -3.6254 -0.4197 0.0539
N 0.9050 1.4060 0.0135
C 0.7244 2.1531 -1.2268
C -0.1322 -0.6040 1.8269
C 0.3857 0.0630 -2.4920
H -5.6605 -0.5601 3.3155
H 1.2921 0.2597 -3.0684

Frequencies (harmonic, cm-1): 22, 30, 48, 67, 90, 112, 123, 128, 151, 158, 207, 237, 258, 291, 300, 334, 348, 378, 394, 398, 419, 429, 447, 492, 506, 531, 590, 613, 647, 666, 694, 721, 735, 753, 790, 798, 824, 852, 895, 905, 924, 932, 942, 955, 988, 1010, 1050, 1068, 1079, 1110, 1119, 1127, 1141, 1189, 1201, 1212, 1221, 1257, 1260, 1275, 1306, 1308, 1328, 1336, 1366, 1368, 1378, 1393, 1405, 1418, 1472, 1482, 1487, 1497, 1506, 1515, 1522, 1553, 1683, 1739, 2974, 3026, 3044, 3047, 3089, 3093, 3100, 3114, 3149, 3207, 3501, 3516, 3839
Zero-point energy: 157.5 kcal/mol
Entropy at 298.15 K (vibrations below 60 cm^-1 counted as 60): 573.5 J/(mol K)
Rotational constants (GHz): 0.436, 0.212, 0.162